## Reaction enthalpies from bond strengths, computed (isolated molecules, 298.15 K, bond dissociation enthalpies in kJ/mol, from a machine-learned potential, ±2 kJ/mol)

COC(C)OC(C)=O + chlorine (ClCl) -> COC(C)Cl + CC(=O)OCl
Broken: C-O in COC(C)OC(C)=O 380.5, Cl-Cl in chlorine (ClCl) 242.0
Formed: C-Cl in COC(C)Cl 354.7, O-Cl in CC(=O)OCl 196.7
ΔH = 622.5 - 551.4 = 71.1 kJ/mol